# Computed heats of reaction (gas phase, 298.15 K, from a machine-learned potential, ±3 kJ/mol)

{"reaction": "C=CC(OC=COC(F)(F)F)P(C)C + C = C=C + CC(OC=COC(F)(F)F)P(C)C", "heat_of_reaction_kj_per_mol": 23.4, "gibbs_energy_of_reaction_kj_per_mol": 19.0}
{"reaction": "C=CC(OC=COC(F)(F)F)P(C)C + [H][H] = C=CC(OCCOC(F)(F)F)P(C)C", "heat_of_reaction_kj_per_mol": -123.8, "gibbs_energy_of_reaction_kj_per_mol": -85.3}
{"reaction": "C=CC(OC=COC)c1ccc(Cl)cc1 + Cl = C=CC(OCC(Cl)OC)c1ccc(Cl)cc1", "heat_of_reaction_kj_per_mol": -70.2, "gibbs_energy_of_reaction_kj_per_mol": -25.7}
{"reaction": "C=CC(OC=COC)c1ccc(Cl)cc1 + C = C=CCOC=COC + Cc1ccc(Cl)cc1", "heat_of_reaction_kj_per_mol": 24.7, "gibbs_energy_of_reaction_kj_per_mol": 11.5}
{"reaction": "C=CC(OC=COc1ccccc1)[Si](C)(C)C + [H][H] = C=CC(OCCOc1ccccc1)[Si](C)(C)C", "heat_of_reaction_kj_per_mol": -115.9, "gibbs_energy_of_reaction_kj_per_mol": -79.7}
{"reaction": "C=CC(OC=COc1ccccc1)[Si](C)(C)C + BrBr = C=CC(OC(Br)C(Br)Oc1ccccc1)[Si](C)(C)C", "heat_of_reaction_kj_per_mol": -125.1, "gibbs_energy_of_reaction_kj_per_mol": -76.6}
{"reaction": "C=CC(OC=CP(C)C)c1ccc(Cl)cc1 + O = C=CC(OC(O)CP(C)C)c1ccc(Cl)cc1", "heat_of_reaction_kj_per_mol": -63.8, "gibbs_energy_of_reaction_kj_per_mol": -14.9}
{"reaction": "C=CC(OC=CP(C)C)c1ccc(Cl)cc1 + O[N+](=O)[O-] = C=CC(OC=CP(C)C)c1ccc(Cl)c([N+](=O)[O-])c1 + O", "heat_of_reaction_kj_per_mol": -93.1, "gibbs_energy_of_reaction_kj_per_mol": -86.5}
{"reaction": "C=CC(OC=CS(C)=O)C(F)F + C = C=C + CC(OC=CS(C)=O)C(F)F", "heat_of_reaction_kj_per_mol": 14.5, "gibbs_energy_of_reaction_kj_per_mol": 9.7}
{"reaction": "C=CC(OC=CS(C)=O)C(F)F + Cl = C=CC(OC(Cl)CS(C)=O)C(F)F", "heat_of_reaction_kj_per_mol": -71.2, "gibbs_energy_of_reaction_kj_per_mol": -24.3}
{"reaction": "C=CC(OC=CS)S(C)=O + Cl = C=CC(OC(Cl)CS)S(C)=O", "heat_of_reaction_kj_per_mol": -62.3, "gibbs_energy_of_reaction_kj_per_mol": -16.4}
{"reaction": "C=CC(OC=CS)S(C)=O + BrBr = C=CC(OC(Br)C(S)Br)S(C)=O", "heat_of_reaction_kj_per_mol": -108.7, "gibbs_energy_of_reaction_kj_per_mol": -56.0}